**Conformers (computed, isolated molecules, atoms numbered as in the SMILES, hydrogens last, from a machine-learned potential, ±0.4 kJ/mol)**

**C#C[C@@H]1CCCC[C@@H]1C1CC1**

conformer	shape	energy above the lowest (kJ/mol)
1	C7-C8-C9-C10 155°; C2 on C3 axial; C9 on C8 equatorial	0.00
2	C7-C8-C9-C10 145°; C2 on C3 equatorial; C9 on C8 axial	7.96
3	C7-C8-C9-C10 43°; C2 on C3 axial; C9 on C8 equatorial	8.98
4	C7-C8-C9-C10 -64°; C2 on C3 axial; C9 on C8 equatorial	12.95
5	C7-C8-C9-C10 72°; C2 on C3 equatorial; C9 on C8 axial	18.99

**C#C[C@@H]1CCCC[C@H]1C1CC1**

conformer	shape	energy above the lowest (kJ/mol)
1	C7-C8-C9-C10 -77°; C2 on C3 equatorial; C9 on C8 equatorial	0.00
2	C7-C8-C9-C10 46°; C2 on C3 equatorial; C9 on C8 equatorial	4.76
3	C7-C8-C9-C10 68°; C2 on C3 equatorial; C9 on C8 equatorial	12.76
4	C7-C8-C9-C10 -85°	24.31
5	C7-C8-C9-C10 -77°	26.40

**C#Cc1nnnc([C@@H](C)CC(F)F)c1OC**

conformer	shape	energy above the lowest (kJ/mol)
1	N6-C7-C8-C9 -83°; C7-C8-C10-C11 57°; C8-C10-C11-F12 53°; C7-C14-O15-C16 106°	0.00
2	N6-C7-C8-C9 -65°; C7-C8-C10-C11 74°; C8-C10-C11-F12 60°; C7-C14-O15-C16 112°	0.27
3	N6-C7-C8-C9 112°; C7-C8-C10-C11 52°; C8-C10-C11-F12 -75°; C7-C14-O15-C16 -141°	4.85
4	N6-C7-C8-C9 -47°; C7-C8-C10-C11 69°; C8-C10-C11-F12 -69°; C7-C14-O15-C16 -170°	5.32
5	N6-C7-C8-C9 -63°; C7-C8-C10-C11 173°; C8-C10-C11-F12 -59°; C7-C14-O15-C16 103°	7.34